## Calculated geometry (isolated molecules, Å, at the energy minimum)

36
C9H15N5O5S2
H -1.200 -1.235 -1.250
C -3.114 -1.702 0.227
C -0.665 1.408 0.740
N -3.912 -0.749 -0.464
H -0.635 2.466 0.507
C -0.988 -0.777 -0.284
N -4.168 0.394 0.345
H -3.635 -2.021 1.124
C 1.794 -2.566 1.382
C 0.449 -1.094 0.161
O 2.754 -1.506 -1.126
H 1.454 -3.211 2.187
C 3.351 2.632 -0.582
H -0.089 -0.585 2.130
O 0.763 -0.835 -2.472
N 3.254 1.273 -0.553
O -1.844 -1.235 0.713
H 3.863 0.607 -0.105
N 1.456 2.004 -1.630
S 1.572 -0.712 -1.296
H 2.646 -2.990 0.860
H -5.033 0.803 0.023
S 2.280 -0.925 2.040
O 0.691 -2.419 0.473
C 0.702 -0.290 1.431
H -0.608 1.008 -1.253
C 2.105 0.951 -1.187
H -3.483 -0.490 -1.344
H 4.182 3.158 -0.151
N -1.088 0.677 -0.422
H -3.422 1.070 0.213
H 1.961 4.077 -1.500
H -2.942 -2.544 -0.446
C 2.236 3.067 -1.257
O 0.668 1.084 1.208
H -1.359 1.206 1.558

Structure: NNCO[C@H]1NCO[C@@H]2SCO[C@@]12S(=O)(=O)c1ncc[nH]1

31
C8H18N2O2S
C 0.085 0.495 1.270
H -1.265 -3.348 0.523
C -1.006 -1.741 1.935
H 2.142 0.742 0.665
H 0.999 -1.075 2.346
O 2.010 1.194 2.620
H -0.765 -2.511 2.670
C 1.427 1.228 1.326
H -2.608 -1.984 -1.157
C -0.109 1.079 -2.357
H -2.764 -2.670 1.128
H 2.585 1.418 -1.990
H 1.441 1.684 3.216
H 1.305 2.260 0.982
C -1.855 -1.575 -0.485
O 0.250 0.513 -1.090
H -0.446 2.105 -2.204
H -0.546 0.901 2.069
H 0.741 -1.467 0.662
H -1.673 -1.037 2.437
C -1.760 -2.409 0.787
N 2.042 1.917 -2.686
S -2.292 0.163 -0.238
C -0.610 0.857 -0.037
H -0.907 -1.571 -1.024
H 2.653 2.180 -3.445
H 1.336 0.140 -3.374
N 1.014 1.089 -3.224
H -0.905 0.485 -2.808
H -0.794 1.938 -0.049
C 0.275 -1.000 1.535

Structure: NNCO[C@H]1SCCCC[C@H]1CO

20
C7H9FN2O
H 0.955 -2.105 2.153
H -0.356 -3.491 0.554
N -0.686 -2.827 1.239
H -0.256 -2.584 3.156
N 0.249 -2.816 2.312
O 0.315 -1.012 0.157
C 1.564 2.033 -1.333
H 2.518 2.438 -1.637
C -0.920 -1.563 0.642
H -1.614 -1.686 -0.190
C -0.889 0.971 -0.546
H -1.863 0.605 -0.264
H 0.427 3.778 -1.949
H -1.339 -0.881 1.385
H 2.402 0.177 -0.631
C -0.786 2.234 -1.112
F -1.921 2.935 -1.273
C 0.282 0.235 -0.376
C 0.408 2.791 -1.513
C 1.511 0.769 -0.772

Structure: NNCOc1cccc(F)c1

20
C7H10N2O
N -0.781 1.991 2.948
C -0.123 -1.313 -0.584
H -0.817 2.295 1.980
H 0.160 -1.598 -3.959
C 0.193 -1.148 -2.978
H 0.600 -0.902 2.088
H -1.087 -0.387 1.782
H -0.403 -1.910 0.270
O 0.360 0.664 0.752
C -0.164 -1.881 -1.858
H -0.478 -2.910 -1.962
H 0.958 1.781 -1.429
C -0.059 -0.047 1.924
C 0.280 0.012 -0.441
N 0.002 0.806 3.057
C 0.643 0.756 -1.566
H 0.884 0.761 -3.686
C 0.599 0.177 -2.822
H -1.719 1.763 3.246
H 0.954 1.089 3.238

Structure: NNCOc1ccccc1

17
C4H6ClN5O
N 2.479 -1.718 0.358
C -0.890 1.612 0.134
H -3.525 0.886 0.765
C 0.780 -0.084 0.243
H 1.672 -0.879 2.060
O -0.018 0.738 0.929
N -2.838 0.240 0.402
H -2.312 -0.135 1.185
Cl 3.453 -2.722 -1.841
H -0.283 2.089 -0.630
C 1.660 -0.907 0.979
H -1.237 2.327 0.873
H -1.679 0.345 -1.214
N 1.584 -0.949 -1.715
C 2.391 -1.683 -0.983
N -1.982 0.960 -0.474
N 0.744 -0.119 -1.071

Structure: NNCOc1cnc(Cl)nn1

47
C13H25N7O2
H 0.547 0.205 -4.971
O -2.605 0.636 0.994
N 0.860 -2.667 4.180
H 1.188 -2.800 3.227
N -1.309 -0.069 2.861
C 2.731 0.273 -0.325
C -0.122 -0.477 -1.073
N -0.420 2.699 1.830
C -0.717 -1.286 3.050
H 0.314 -3.488 4.404
C -0.671 -1.895 -0.982
C 1.579 1.029 -2.264
C 1.122 -0.389 -1.965
H 0.129 -0.115 -0.073
H -2.796 1.913 2.629
H -0.377 1.896 -2.656
C 2.042 1.548 -0.917
N -1.684 2.874 1.186
H -1.539 2.875 0.187
H 2.403 0.104 0.700
H -0.902 -2.264 -1.982
H 2.157 -1.839 -0.663
C 2.341 -0.933 -1.238
H -0.907 0.181 -1.454
N -0.022 -1.563 4.205
H -3.655 2.336 1.108
H -0.369 3.393 2.563
N -1.698 -1.474 1.210
O 0.815 -0.887 -3.262
N -0.889 -2.169 2.088
H 3.124 -1.144 -1.965
C -2.724 1.991 1.548
C -1.895 -0.244 1.690
C 0.164 0.202 -3.952
H 2.735 2.383 -0.995
H -2.723 -1.348 -0.553
C 0.492 1.523 -3.197
H 1.212 1.873 -0.288
H 0.409 -0.749 4.608
H 2.476 0.888 -2.879
H 0.823 2.302 -3.880
H 0.074 -2.566 -0.554
H 3.812 0.390 -0.293
H -0.389 1.789 2.280
C -1.932 -1.966 -0.131
H -0.912 0.019 -3.989
H -2.294 -2.989 -0.049

Structure: NNCOc1nc(NN)nn1CCC[C@]12CCC[C@@H]1CCO2